Computed positions (bohr) and forces (hartree/bohr, ±0.00018), distorted molecules. Atoms in the order of the SMILES, hydrogens last

CC(C)/C=C/C=N/S(C)(=O)=O

Energy above the relaxed shape: 0.1660 hartree

atom	x (bohr)	y (bohr)	z (bohr)	Fx (hartree/bohr)	Fy (hartree/bohr)	Fz (hartree/bohr)
C1	6.634	-1.024	1.794	0.0333	0.1341	0.0528
C2	4.213	0.280	2.897	0.0331	0.0084	-0.0634
C3	3.430	-1.511	4.863	-0.1156	0.0587	0.0670
C4	2.489	0.673	0.577	-0.0634	-0.0179	0.0320
C5	-0.036	-0.227	0.551	0.0905	0.0142	0.0166
C6	-1.546	0.074	-1.582	0.0448	0.0811	-0.0669
N7	-3.723	-0.781	-1.688	-0.0516	0.0025	-0.0229
S8	-5.124	-0.065	-4.523	-0.0868	-0.0278	0.1117
C9	-8.073	1.441	-3.433	0.0348	-0.0148	0.0640
O10	-4.123	1.653	-6.093	0.0862	0.1138	-0.0814
O11	-5.453	-2.449	-5.491	-0.0261	-0.0825	-0.0309
H12	6.373	-2.675	1.100	-0.0252	-0.1139	-0.0423
H13	8.149	-1.047	3.223	-0.0084	-0.0048	-0.0015
H14	7.390	0.164	0.336	0.0054	0.0060	-0.0131
H15	4.728	2.305	3.432	-0.0049	-0.0307	0.0074
H16	1.324	-0.290	5.844	0.0472	-0.0355	-0.0267
H17	4.410	-1.086	6.698	0.0032	-0.0313	-0.0225
H18	2.411	-3.302	4.231	0.0329	0.0187	0.0147
H19	3.086	1.971	-0.929	0.0020	-0.0118	0.0048
H20	-0.827	-1.265	2.114	0.0019	-0.0028	0.0021
H21	-0.784	1.619	-3.433	-0.0148	-0.0483	0.0555
H22	-8.702	-0.142	-2.104	0.0002	0.0303	-0.0090
H23	-9.405	1.461	-4.966	0.0003	0.0120	-0.0077
H24	-7.551	3.414	-2.247	-0.0190	-0.0576	-0.0401

NC[C@@H](C=O)c1ccco1

Energy above the relaxed shape: 0.0464 hartree

atom	x (bohr)	y (bohr)	z (bohr)	Fx (hartree/bohr)	Fy (hartree/bohr)	Fz (hartree/bohr)
N1	2.763	3.606	3.322	-0.0420	0.0435	-0.0016
C2	2.337	1.900	1.163	-0.0074	-0.0105	0.0166
C3	-0.335	0.554	1.338	0.0414	0.0182	0.0806
C4	-2.518	2.447	1.345	0.0402	-0.1120	0.0013
O5	-2.253	4.544	0.913	0.0026	0.1222	-0.0183
C6	-0.643	-1.424	-0.458	0.0061	-0.0142	-0.0476
C7	-0.115	-1.452	-3.046	-0.0486	-0.0758	0.0654
C8	-0.976	-3.887	-3.906	-0.0157	-0.0113	0.0669
C9	-1.906	-5.123	-1.683	0.0159	-0.0027	-0.0631
O10	-1.653	-3.659	0.382	0.0005	0.0087	-0.0171
H11	1.522	5.314	3.105	0.0390	-0.0537	0.0046
H12	4.556	4.282	3.322	-0.0019	-0.0021	-0.0026
H13	2.439	2.948	-0.538	-0.0026	0.0080	-0.0250
H14	3.887	0.486	1.083	-0.0137	0.0053	0.0044
H15	-0.395	-0.376	3.364	0.0004	0.0168	-0.0355
H16	-4.197	1.441	1.586	-0.0477	-0.0095	0.0087
H17	0.646	-0.083	-4.087	0.0287	0.0549	-0.0368
H18	-0.958	-4.688	-5.744	0.0009	-0.0034	-0.0097
H19	-2.626	-7.071	-1.564	0.0039	0.0179	0.0088

CC(C)CC(=O)/C=C(\O)C#N

Energy above the relaxed shape: 0.0082 hartree

atom	x (bohr)	y (bohr)	z (bohr)	Fx (hartree/bohr)	Fy (hartree/bohr)	Fz (hartree/bohr)
C1	3.905	-4.254	0.286	0.0006	0.0216	-0.0098
C2	1.447	-2.896	-0.594	0.0245	0.0017	0.0056
C3	-0.849	-4.400	0.142	-0.0132	0.0142	0.0152
C4	1.414	-0.208	0.463	0.0108	-0.0009	0.0197
C5	-0.538	1.516	-0.643	0.0006	-0.0065	-0.0038
O6	-1.603	0.976	-2.657	-0.0007	0.0044	0.0038
C7	-1.103	3.842	0.695	-0.0070	-0.0029	-0.0147
C8	-2.794	5.466	-0.307	-0.0222	0.0037	-0.0316
O9	-4.111	5.149	-2.510	0.0310	-0.0316	0.0188
C10	-3.401	7.803	0.916	-0.0130	0.0419	0.0294
N11	-3.936	9.658	2.030	0.0121	-0.0377	-0.0241
H12	3.948	-4.362	2.336	0.0003	-0.0022	0.0022
H13	5.623	-3.210	-0.341	-0.0124	-0.0052	0.0045
H14	4.042	-6.128	-0.506	-0.0021	-0.0068	-0.0006
H15	1.490	-2.720	-2.619	0.0011	-0.0007	-0.0107
H16	-0.819	-6.246	-0.676	0.0010	-0.0125	-0.0056
H17	-2.596	-3.456	-0.465	0.0049	-0.0032	0.0018
H18	-0.916	-4.607	2.212	-0.0011	-0.0006	-0.0055
H19	1.184	-0.249	2.554	-0.0033	-0.0006	-0.0100
H20	3.280	0.751	0.275	-0.0096	-0.0060	-0.0053
H21	-0.216	4.324	2.422	0.0074	0.0013	0.0120
H22	-3.469	3.375	-3.116	-0.0097	0.0284	0.0087

Cc1ccc([C@@H](CO)CCCl)cc1

Energy above the relaxed shape: 0.1379 hartree

atom	x (bohr)	y (bohr)	z (bohr)	Fx (hartree/bohr)	Fy (hartree/bohr)	Fz (hartree/bohr)
C1	-4.094	3.080	5.810	0.0004	-0.0001	0.0007
C2	-2.673	2.115	3.551	0.0334	0.0084	0.0182
C3	-3.934	1.170	1.444	0.0105	-0.0182	-0.0400
C4	-2.605	0.246	-0.631	0.0461	0.0080	0.0196
C5	0.815	0.229	-0.670	-0.2770	-0.0003	-0.0006
C6	1.454	-0.809	-2.902	0.0839	-0.0344	-0.0710
C7	3.278	1.138	-3.990	0.0158	-0.0017	-0.0231
O8	2.051	3.380	-4.766	-0.0004	-0.0029	0.0012
C9	2.891	-3.226	-2.221	0.0107	-0.0122	-0.0129
C10	1.223	-5.314	-1.201	-0.0020	0.0007	0.0003
Cl11	-1.054	-6.324	-3.494	0.0006	0.0003	-0.0001
C12	1.292	1.186	1.453	0.1089	0.0298	0.0650
C13	-0.035	2.113	3.517	-0.0421	0.0064	0.0139
H14	-6.076	3.392	5.362	-0.0003	0.0001	-0.0002
H15	-3.298	4.854	6.485	-0.0002	-0.0002	0.0000
H16	-4.002	1.730	7.366	-0.0005	0.0001	-0.0006
H17	-5.979	1.153	1.420	-0.0013	-0.0002	-0.0009
H18	-3.624	-0.488	-2.246	0.0035	-0.0012	-0.0031
H19	0.081	-1.260	-4.374	-0.0085	0.0060	0.0122
H20	4.770	1.555	-2.615	-0.0004	-0.0010	0.0000
H21	4.181	0.371	-5.674	0.0015	0.0021	-0.0020
H22	1.130	4.022	-3.340	-0.0008	0.0010	0.0005
H23	3.914	-3.913	-3.876	0.0004	-0.0022	-0.0001
H24	4.294	-2.803	-0.763	0.0003	0.0004	-0.0008
H25	2.316	-6.978	-0.711	0.0005	0.0005	-0.0001
H26	0.151	-4.690	0.435	-0.0003	0.0002	0.0003
H27	3.339	1.210	1.493	0.0164	0.0117	0.0260
H28	0.991	2.851	5.127	0.0008	-0.0012	-0.0027

COCCOCOCC=O

Energy above the relaxed shape: 0.0922 hartree

atom	x (bohr)	y (bohr)	z (bohr)	Fx (hartree/bohr)	Fy (hartree/bohr)	Fz (hartree/bohr)
C1	4.240	-1.563	1.460	0.0005	-0.0001	0.0010
O2	3.205	-2.358	-0.880	-0.0011	0.0001	-0.0009
C3	1.073	-3.936	-0.611	0.0007	-0.0003	0.0000
C4	-1.361	-2.515	-1.024	-0.0004	-0.0011	-0.0001
O5	-1.711	-0.766	0.986	-0.0012	0.0015	-0.0004
C6	-3.810	0.794	0.628	0.0007	-0.0025	0.0031
O7	-3.428	2.647	-1.221	0.0046	0.0012	-0.0015
C8	-1.638	4.484	-0.484	0.0144	0.0037	0.0076
C9	1.075	3.615	-0.760	0.1063	0.0634	0.0763
O10	3.291	4.866	0.756	-0.1352	-0.0757	-0.0920
H11	5.783	-0.286	1.025	0.0000	0.0005	0.0000
H12	4.964	-3.182	2.521	-0.0001	-0.0002	-0.0002
H13	2.845	-0.569	2.602	0.0001	0.0002	0.0000
H14	1.056	-4.835	1.250	0.0000	0.0002	-0.0001
H15	1.204	-5.417	-2.042	-0.0001	0.0001	0.0001
H16	-2.950	-3.845	-1.067	0.0003	0.0003	-0.0001
H17	-1.288	-1.520	-2.831	0.0000	0.0000	-0.0002
H18	-5.442	-0.294	-0.006	-0.0001	0.0002	-0.0003
H19	-4.174	1.672	2.459	0.0000	-0.0001	-0.0004
H20	-1.903	6.097	-1.737	0.0002	0.0006	-0.0004
H21	-1.941	5.111	1.462	-0.0006	0.0004	-0.0009
H22	1.417	2.093	-2.138	0.0111	0.0075	0.0095

COCCOP(=O)(O)O

Energy above the relaxed shape: 0.0297 hartree

atom	x (bohr)	y (bohr)	z (bohr)	Fx (hartree/bohr)	Fy (hartree/bohr)	Fz (hartree/bohr)
C1	3.120	2.462	0.676	-0.0007	0.0008	0.0003
O2	0.788	1.928	1.911	0.0011	-0.0004	0.0004
C3	0.674	-0.543	2.947	0.0000	-0.0001	0.0002
C4	0.237	-2.568	0.975	-0.0010	-0.0007	0.0001
O5	-2.155	-2.224	-0.234	0.0069	-0.0025	0.0027
P6	-2.368	-0.260	-2.494	0.0281	0.0207	0.0348
O7	-0.084	-0.158	-4.038	-0.0041	-0.0034	-0.0049
O8	-4.932	-0.931	-3.578	-0.0155	-0.0726	-0.1260
O9	-3.307	2.269	-1.267	0.0122	0.0105	0.0108
H10	3.069	4.449	0.164	0.0000	-0.0002	0.0001
H11	3.339	1.340	-1.034	0.0002	-0.0004	-0.0004
H12	4.692	2.129	1.969	0.0002	-0.0001	0.0001
H13	2.418	-0.956	3.981	0.0000	0.0001	0.0000
H14	-0.897	-0.529	4.274	0.0000	0.0000	-0.0002
H15	1.723	-2.585	-0.450	0.0003	-0.0001	0.0001
H16	0.160	-4.407	1.894	0.0004	0.0003	0.0000
H17	-4.457	-1.986	-5.420	-0.0269	0.0457	0.0827
H18	-2.096	2.750	0.033	-0.0013	0.0023	-0.0011

CC(=O)[C@@H]1COC(=O)[C@@H]1OC(F)(F)F

Energy above the relaxed shape: 0.1399 hartree

atom	x (bohr)	y (bohr)	z (bohr)	Fx (hartree/bohr)	Fy (hartree/bohr)	Fz (hartree/bohr)
C1	1.209	0.266	4.533	-0.0713	-0.0769	-0.0397
C2	0.567	-1.897	2.622	-0.0701	0.0815	0.0050
O3	1.213	-3.968	2.700	0.0558	-0.0942	0.0151
C4	-1.677	-1.405	0.825	0.1297	0.0496	-0.0700
C5	-1.931	-3.138	-1.226	0.0673	-0.1374	-0.0510
O6	-2.708	-2.286	-3.559	-0.0275	0.0980	-0.0192
C7	-2.473	0.392	-3.323	-0.0121	-0.0330	-0.0228
O8	-3.399	1.902	-4.711	0.0059	-0.0055	0.0010
C9	-0.991	0.791	-0.954	0.0161	0.1334	0.0390
O10	1.787	1.072	-1.512	-0.0302	-0.0510	0.0097
C11	2.878	3.352	-2.159	-0.0064	-0.0860	0.0918
F12	1.688	4.350	-3.877	-0.0302	0.0594	-0.0718
F13	2.796	4.772	-0.024	0.0163	0.0121	-0.0167
F14	5.171	2.626	-2.754	0.0138	0.0262	-0.0031
H15	2.010	1.564	3.465	0.0492	0.0682	-0.0312
H16	-0.610	0.759	5.183	-0.0205	0.0173	0.0083
H17	2.008	-0.803	5.871	0.0511	-0.0192	0.0555
H18	-3.292	-1.153	1.652	-0.0920	0.0244	0.0556
H19	-0.186	-4.285	-2.000	-0.0106	0.0258	0.0418
H20	-3.073	-4.685	-0.932	-0.0345	-0.0325	0.0211
H21	-1.439	2.953	-0.146	0.0003	-0.0601	-0.0182

COCC(=O)/C=C/[C@@H](O)S

Energy above the relaxed shape: 0.0764 hartree

atom	x (bohr)	y (bohr)	z (bohr)	Fx (hartree/bohr)	Fy (hartree/bohr)	Fz (hartree/bohr)
C1	1.514	4.741	4.516	0.0615	-0.0749	0.0242
O2	0.924	2.619	2.701	0.0137	0.0402	0.0407
C3	-1.661	2.636	2.379	-0.0234	0.0300	-0.0042
C4	-2.559	0.488	0.594	0.1321	0.0652	0.0523
O5	-4.669	0.156	0.690	-0.1622	-0.0466	-0.0147
C6	-0.596	-0.730	-0.866	0.0378	0.0549	0.0105
C7	-1.289	-2.352	-2.530	0.0239	-0.0714	-0.0658
C8	0.635	-3.828	-4.340	0.0123	0.0849	0.0534
O9	3.049	-2.135	-4.398	-0.0502	-0.0355	0.0087
S10	1.001	-6.966	-3.455	0.0079	-0.0199	0.0067
H11	3.734	4.327	4.874	-0.0509	0.0203	-0.0108
H12	0.676	4.246	6.551	0.0055	0.0210	-0.0498
H13	1.223	6.561	3.601	-0.0071	-0.0015	0.0090
H14	-2.738	2.683	4.263	0.0125	-0.0122	-0.0254
H15	-2.256	4.521	1.465	0.0042	-0.0234	0.0064
H16	1.243	0.302	-0.839	-0.0134	-0.0233	0.0022
H17	-3.217	-2.973	-2.640	-0.0068	-0.0037	0.0001
H18	0.010	-3.802	-6.202	-0.0163	-0.0030	-0.0325
H19	4.132	-3.323	-5.183	0.0200	-0.0039	-0.0067
H20	1.418	-6.639	-0.967	-0.0011	0.0029	-0.0043